**Reaction enthalpies from bond strengths (computed, isolated molecules, 298.15 K, bond dissociation enthalpies in kJ/mol, ±2 kJ/mol)**

COC(=O)c1ccnc(N)n1 + CCl → CNc1nccc(C(=O)OC)n1 + Cl
Broken: N-H in COC(=O)c1ccnc(N)n1 437.6, C-Cl in CCl 349.7
Formed: N-C in CNc1nccc(C(=O)OC)n1 362.2, H-Cl in Cl 431.1
ΔH = 787.3 - 793.3 = -6.0 kJ/mol